Reaction enthalpies from bond strengths (computed, isolated molecules, 298.15 K, bond dissociation enthalpies in kJ/mol, ±2 kJ/mol)

COc1ccc(Br)nn1 + F (hydrogen fluoride) -> COc1ccc(F)nn1 + Br (hydrogen bromide); broken C-Br in COc1ccc(Br)nn1 326.0, F-H in F (hydrogen fluoride) 570.3; formed C-F in COc1ccc(F)nn1 523.8, Br-H in Br (hydrogen bromide) 364.7; ΔH 896.3 - 888.5 = 7.8 kJ/mol